**Computed electron affinities of radicals (gas phase, 298.15 K, from a machine-learned potential, ±1.9 kJ/mol)**

{"radical": "C=CC1=C[N]C(O)=N1", "anion": "C=Cc1c[n-]c(O)n1", "electron_affinity_kj_per_mol": 229.3}
{"radical": "C=Cc1c[nH]c([O])n1", "anion": "C=Cc1c[nH]c([O-])n1", "electron_affinity_kj_per_mol": 211.1}
{"radical": "C=CC1=C[N]C=N1", "anion": "C=Cc1c[n-]cn1", "electron_affinity_kj_per_mol": 251.7}
{"radical": "C=CC1=NC(C)=C[N]1", "anion": "C=Cc1nc(C)c[n-]1", "electron_affinity_kj_per_mol": 227.6}
{"radical": "C=Cc1nc([NH])c[nH]1", "anion": "C=Cc1nc([NH-])c[nH]1", "electron_affinity_kj_per_mol": 112.0}
{"radical": "C=CC1=NC(N)=C[N]1", "anion": "C=Cc1nc(N)c[n-]1", "electron_affinity_kj_per_mol": 190.4}
{"radical": "C=CC1=NC=C[N]1", "anion": "C=Cc1ncc[n-]1", "electron_affinity_kj_per_mol": 241.5}
{"radical": "[CH2]C(=O)c1ncc[nH]1", "anion": "[CH2-]C(=O)c1ncc[nH]1", "electron_affinity_kj_per_mol": 211.7}
{"radical": "CC(=O)C1=NC=C[N]1", "anion": "CC(=O)c1ncc[n-]1", "electron_affinity_kj_per_mol": 310.2}
{"radical": "CC(C)C1=NC=C[N]1", "anion": "CC(C)c1ncc[n-]1", "electron_affinity_kj_per_mol": 241.7}